Calculated enthalpies of homolysis (gas phase, 298.15 K, machine-learned potential, ±0.6 kcal/mol)

**COC(=O)c1ccc2cccc(C(F)(F)F)c2c1**

bond	radicals formed	enthalpy of homolysis (kcal/mol)
C-O	methyl radical ([CH3]) + [O]C(=O)c1ccc2cccc(C(F)(F)F)c2c1	88.3
C-O	methoxy radical (C[O]) + O=[C]c1ccc2cccc(C(F)(F)F)c2c1	100.8
C-C	CO[C]=O + FC(F)(F)c1cccc2cc[c]cc12	107.9
C-C	COC(=O)c1ccc2ccc[c]c2c1 + F[C](F)F	109.5
C-F	COC(=O)c1ccc2cccc([C](F)F)c2c1 + fluorine atom ([F])	117.8
C-H	[CH2]OC(=O)c1ccc2cccc(C(F)(F)F)c2c1 + hydrogen atom ([H])	99.3
C-H	COC(=O)c1[c]cc2cccc(C(F)(F)F)c2c1 + hydrogen atom ([H])	114.6
C-H	COC(=O)c1c[c]c2cccc(C(F)(F)F)c2c1 + hydrogen atom ([H])	113.5
C-H	COC(=O)c1ccc2[c]ccc(C(F)(F)F)c2c1 + hydrogen atom ([H])	113.5
C-H	COC(=O)c1ccc2c[c]cc(C(F)(F)F)c2c1 + hydrogen atom ([H])	113.5
C-H	COC(=O)c1ccc2cc[c]c(C(F)(F)F)c2c1 + hydrogen atom ([H])	114.1
C-H	COC(=O)c1[c]c2c(C(F)(F)F)cccc2cc1 + hydrogen atom ([H])	114.0

**COC(=O)c1ccc2cccc(C)c2c1**

bond	radicals formed	enthalpy of homolysis (kcal/mol)
C-O	methyl radical ([CH3]) + Cc1cccc2ccc(C([O])=O)cc12	87.3
C-O	methoxy radical (C[O]) + Cc1cccc2ccc([C]=O)cc12	100.2
C-C	CO[C]=O + Cc1cccc2cc[c]cc12	108.2
C-C	COC(=O)c1ccc2ccc[c]c2c1 + methyl radical ([CH3])	103.9
C-H	[CH2]OC(=O)c1ccc2cccc(C)c2c1 + hydrogen atom ([H])	99.1
C-H	COC(=O)c1[c]cc2cccc(C)c2c1 + hydrogen atom ([H])	113.9
C-H	COC(=O)c1c[c]c2cccc(C)c2c1 + hydrogen atom ([H])	113.2
C-H	COC(=O)c1ccc2[c]ccc(C)c2c1 + hydrogen atom ([H])	113.4
C-H	COC(=O)c1ccc2c[c]cc(C)c2c1 + hydrogen atom ([H])	112.6
C-H	COC(=O)c1ccc2cc[c]c(C)c2c1 + hydrogen atom ([H])	112.8
C-H	[CH2]c1cccc2ccc(C(=O)OC)cc12 + hydrogen atom ([H])	88.7
C-H	COC(=O)c1[c]c2c(C)cccc2cc1 + hydrogen atom ([H])	113.1

**COC(=O)c1ccc2cccc(C=O)c2c1**

bond	radicals formed	enthalpy of homolysis (kcal/mol)
C-O	methyl radical ([CH3]) + [O]C(=O)c1ccc2cccc(C=O)c2c1	88.0
C-O	methoxy radical (C[O]) + O=[C]c1ccc2cccc(C=O)c2c1	100.6
C-C	CO[C]=O + O=Cc1cccc2cc[c]cc12	107.4
C-C	COC(=O)c1ccc2ccc[c]c2c1 + formyl radical ([CH]=O)	98.0
C-H	[CH2]OC(=O)c1ccc2cccc(C=O)c2c1 + hydrogen atom ([H])	99.2
C-H	COC(=O)c1[c]cc2cccc(C=O)c2c1 + hydrogen atom ([H])	114.6
C-H	COC(=O)c1c[c]c2cccc(C=O)c2c1 + hydrogen atom ([H])	113.3
C-H	COC(=O)c1ccc2[c]ccc(C=O)c2c1 + hydrogen atom ([H])	113.2
C-H	COC(=O)c1ccc2c[c]cc(C=O)c2c1 + hydrogen atom ([H])	113.3
C-H	COC(=O)c1ccc2cc[c]c(C=O)c2c1 + hydrogen atom ([H])	113.3
C-H	COC(=O)c1ccc2cccc([C]=O)c2c1 + hydrogen atom ([H])	90.2
C-H	COC(=O)c1[c]c2c(C=O)cccc2cc1 + hydrogen atom ([H])	113.0

**COC(=O)c1ccc2cccc(Cl)c2c1**

bond	radicals formed	enthalpy of homolysis (kcal/mol)
C-O	methyl radical ([CH3]) + [O]C(=O)c1ccc2cccc(Cl)c2c1	88.0
C-O	methoxy radical (C[O]) + O=[C]c1ccc2cccc(Cl)c2c1	100.6
C-C	CO[C]=O + Clc1cccc2cc[c]cc12	108.0
C-Cl	COC(=O)c1ccc2ccc[c]c2c1 + chlorine atom ([Cl])	97.1
C-H	[CH2]OC(=O)c1ccc2cccc(Cl)c2c1 + hydrogen atom ([H])	99.2
C-H	COC(=O)c1[c]cc2cccc(Cl)c2c1 + hydrogen atom ([H])	114.4
C-H	COC(=O)c1c[c]c2cccc(Cl)c2c1 + hydrogen atom ([H])	113.5
C-H	COC(=O)c1ccc2[c]ccc(Cl)c2c1 + hydrogen atom ([H])	113.8
C-H	COC(=O)c1ccc2c[c]cc(Cl)c2c1 + hydrogen atom ([H])	113.1
C-H	COC(=O)c1ccc2cc[c]c(Cl)c2c1 + hydrogen atom ([H])	114.6
C-H	COC(=O)c1[c]c2c(Cl)cccc2cc1 + hydrogen atom ([H])	114.5

**COC(=O)c1ccc2cccc(F)c2c1**

bond	radicals formed	enthalpy of homolysis (kcal/mol)
C-O	methyl radical ([CH3]) + [O]C(=O)c1ccc2cccc(F)c2c1	88.0
C-O	methoxy radical (C[O]) + O=[C]c1ccc2cccc(F)c2c1	100.5
C-C	CO[C]=O + Fc1cccc2cc[c]cc12	108.1
C-F	COC(=O)c1ccc2ccc[c]c2c1 + fluorine atom ([F])	126.5
C-H	[CH2]OC(=O)c1ccc2cccc(F)c2c1 + hydrogen atom ([H])	99.2
C-H	COC(=O)c1[c]cc2cccc(F)c2c1 + hydrogen atom ([H])	114.3
C-H	COC(=O)c1c[c]c2cccc(F)c2c1 + hydrogen atom ([H])	113.6
C-H	COC(=O)c1ccc2[c]ccc(F)c2c1 + hydrogen atom ([H])	114.1
C-H	COC(=O)c1ccc2c[c]cc(F)c2c1 + hydrogen atom ([H])	113.1
C-H	COC(=O)c1ccc2cc[c]c(F)c2c1 + hydrogen atom ([H])	115.6
C-H	COC(=O)c1[c]c2c(F)cccc2cc1 + hydrogen atom ([H])	115.1

**COC(=O)c1ccc2cccc(N(C)C)c2c1**

bond	radicals formed	enthalpy of homolysis (kcal/mol)
C-O	methyl radical ([CH3]) + CN(C)c1cccc2ccc(C([O])=O)cc12	87.1
C-O	methoxy radical (C[O]) + CN(C)c1cccc2ccc([C]=O)cc12	100.0
C-C	CO[C]=O + CN(C)c1cccc2cc[c]cc12	108.2
C-N	COC(=O)c1ccc2ccc[c]c2c1 + C[N]C	94.2
C-N	C[N]c1cccc2ccc(C(=O)OC)cc12 + methyl radical ([CH3])	66.3
C-H	[CH2]OC(=O)c1ccc2cccc(N(C)C)c2c1 + hydrogen atom ([H])	99.0
C-H	COC(=O)c1[c]cc2cccc(N(C)C)c2c1 + hydrogen atom ([H])	113.9
C-H	COC(=O)c1c[c]c2cccc(N(C)C)c2c1 + hydrogen atom ([H])	113.2
C-H	COC(=O)c1ccc2[c]ccc(N(C)C)c2c1 + hydrogen atom ([H])	113.8
C-H	COC(=O)c1ccc2c[c]cc(N(C)C)c2c1 + hydrogen atom ([H])	112.2
C-H	COC(=O)c1ccc2cc[c]c(N(C)C)c2c1 + hydrogen atom ([H])	112.4
C-H	[CH2]N(C)c1cccc2ccc(C(=O)OC)cc12 + hydrogen atom ([H])	92.0
C-H	COC(=O)c1[c]c2c(N(C)C)cccc2cc1 + hydrogen atom ([H])	112.8